Calculated bond dissociation enthalpy by substituent (isolated molecules, 298.15 K, ±0.6 kcal/mol)

substituent: molecule | product | bond dissociation enthalpy (kcal/mol)
- amino: NCC(=O)OCCc1ccccc1 | N[CH]C(=O)OCCc1ccccc1 + [H] | 80.7
- dimethylamino: CN(C)CC(=O)OCCc1ccccc1 | CN(C)[CH]C(=O)OCCc1ccccc1 + [H] | 80.9
- acetamido: CC(=O)NCC(=O)OCCc1ccccc1 | CC(=O)N[CH]C(=O)OCCc1ccccc1 + [H] | 84.3
- hydroxy: O=C(CO)OCCc1ccccc1 | O=C([CH]O)OCCc1ccccc1 + [H] | 84.7
- methylthio: CSCC(=O)OCCc1ccccc1 | CS[CH]C(=O)OCCc1ccccc1 + [H] | 86.9
- cyclopropyl: O=C(CC1CC1)OCCc1ccccc1 | O=C([CH]C1CC1)OCCc1ccccc1 + [H] | 90.4
- chloro: O=C(CCl)OCCc1ccccc1 | O=C([CH]Cl)OCCc1ccccc1 + [H] | 91.5
- formyl: O=CCC(=O)OCCc1ccccc1 | O=C[CH]C(=O)OCCc1ccccc1 + [H] | 91.7
- acetyl: CC(=O)CC(=O)OCCc1ccccc1 | CC(=O)[CH]C(=O)OCCc1ccccc1 + [H] | 93.1
- fluoro: O=C(CF)OCCc1ccccc1 | O=C([CH]F)OCCc1ccccc1 + [H] | 93.5
- acetoxy: CC(=O)OCC(=O)OCCc1ccccc1 | CC(=O)O[CH]C(=O)OCCc1ccccc1 + [H] | 93.9
- sulfooxy: O=C(COS(=O)(=O)O)OCCc1ccccc1 | O=C([CH]OS(=O)(=O)O)OCCc1ccccc1 + [H] | 94.1
- carbamoyl: NC(=O)CC(=O)OCCc1ccccc1 | NC(=O)[CH]C(=O)OCCc1ccccc1 + [H] | 94.2
- ethyl: CCCC(=O)OCCc1ccccc1 | CC[CH]C(=O)OCCc1ccccc1 + [H] | 94.2
- isopropyl: CC(C)CC(=O)OCCc1ccccc1 | CC(C)[CH]C(=O)OCCc1ccccc1 + [H] | 95.5
- methylsulfonyloxy: CS(=O)(=O)OCC(=O)OCCc1ccccc1 | CS(=O)(=O)O[CH]C(=O)OCCc1ccccc1 + [H] | 95.6
- aminomethyl: NCCC(=O)OCCc1ccccc1 | NC[CH]C(=O)OCCc1ccccc1 + [H] | 96.6
- azidocarbonyl: [N-]=[N+]=NC(=O)CC(=O)OCCc1ccccc1 | [N-]=[N+]=NC(=O)[CH]C(=O)OCCc1ccccc1 + [H] | 97.5
- dimethylphosphoryl: CP(C)(=O)CC(=O)OCCc1ccccc1 | CP(C)(=O)[CH]C(=O)OCCc1ccccc1 + [H] | 98.0
- H: CC(=O)OCCc1ccccc1 | [CH2]C(=O)OCCc1ccccc1 + [H] | 98.5

- methylthio: CSCC(=O)OC[SiH3] | CSCC([O])=O + [CH2][SiH3] | 79.7
- H: CC(=O)OC[SiH3] | CC([O])=O + [CH2][SiH3] | 81.9
- 4-methylphenyl: Cc1ccc(CC(=O)OC[SiH3])cc1 | Cc1ccc(CC([O])=O)cc1 + [CH2][SiH3] | 82.2
- vinyl: C=CCC(=O)OC[SiH3] | C=CCC([O])=O + [CH2][SiH3] | 82.5
- fluoromethyl: O=C(CCF)OC[SiH3] | [O]C(=O)CCF + [CH2][SiH3] | 83.3
- carbamoyl: NC(=O)CC(=O)OC[SiH3] | NC(=O)CC([O])=O + [CH2][SiH3] | 84.6